Isomers (computed, isolated molecules, 298.15 K, from a machine-learned potential, ±0.6 kcal/mol)

C13H15F3Si

| isomer | ΔH relative to the lowest isomer listed (kcal/mol) |
| --- | --- |
| FC(F)(F)c1ccc([C@H]2C=CCC[C@@H]2[SiH3])cc1 | 6.2 |
| C[Si](C)(C)C1=C[C@H]1c1ccc(C(F)(F)F)cc1 | 15.8 |
| C[Si](C)(C)CC#Cc1ccc(C(F)(F)F)cc1 | 0.0 |

C6H7F3OS

| isomer | ΔH relative to the lowest isomer listed (kcal/mol) |
| --- | --- |
| CSCC(=O)/C=C/C(F)(F)F | 4.0 |
| FC(F)(F)OC1=CCC[C@H]1S | 0.0 |
| C#CCCSCOC(F)(F)F | 33.5 |